# Calculated bond dissociation enthalpies (gas phase, 298.15 K, from a machine-learned potential, ±1.9 kJ/mol)

## CC#CC(=O)CCCl

{"bond": "C-C", "radicals_formed": "methyl radical, [CH3] + [C]#CC(=O)CCCl", "bond_dissociation_enthalpy_kj_per_mol": 531}
{"bond": "C-C", "radicals_formed": "[C]#CC + O=[C]CCCl", "bond_dissociation_enthalpy_kj_per_mol": 488}
{"bond": "C-C", "radicals_formed": "CC#C[C]=O + [CH2]CCl", "bond_dissociation_enthalpy_kj_per_mol": 344}
{"bond": "C-C", "radicals_formed": "[CH2]C(=O)C#CC + [CH2]Cl", "bond_dissociation_enthalpy_kj_per_mol": 345}
{"bond": "C-Cl", "radicals_formed": "[CH2]CC(=O)C#CC + chlorine atom, [Cl]", "bond_dissociation_enthalpy_kj_per_mol": 352}
{"bond": "C-H", "radicals_formed": "[CH2]C#CC(=O)CCCl + hydrogen atom, [H]", "bond_dissociation_enthalpy_kj_per_mol": 379}
{"bond": "C-H", "radicals_formed": "CC#CC(=O)[CH]CCl + hydrogen atom, [H]", "bond_dissociation_enthalpy_kj_per_mol": 389}
{"bond": "C-H", "radicals_formed": "CC#CC(=O)C[CH]Cl + hydrogen atom, [H]", "bond_dissociation_enthalpy_kj_per_mol": 410}

## CC(=O)Nc1csc(C2CC2)n1

{"bond": "C-C", "radicals_formed": "methyl radical, [CH3] + O=[C]Nc1csc(C2CC2)n1", "bond_dissociation_enthalpy_kj_per_mol": 373}
{"bond": "C-N", "radicals_formed": "acetyl radical, C[C]=O + [NH]c1csc(C2CC2)n1", "bond_dissociation_enthalpy_kj_per_mol": 345}
{"bond": "C-N", "radicals_formed": "CC([NH])=O + [c]1csc(C2CC2)n1", "bond_dissociation_enthalpy_kj_per_mol": 482}
{"bond": "C-C", "radicals_formed": "CC(=O)Nc1cs[c]n1 + [CH]1CC1", "bond_dissociation_enthalpy_kj_per_mol": 484}
{"bond": "C-H", "radicals_formed": "[CH2]C(=O)Nc1csc(C2CC2)n1 + hydrogen atom, [H]", "bond_dissociation_enthalpy_kj_per_mol": 409}
{"bond": "N-H", "radicals_formed": "CC(=O)[N]c1csc(C2CC2)n1 + hydrogen atom, [H]", "bond_dissociation_enthalpy_kj_per_mol": 406}
{"bond": "C-H", "radicals_formed": "CC(=O)Nc1[c]sc(C2CC2)n1 + hydrogen atom, [H]", "bond_dissociation_enthalpy_kj_per_mol": 501}
{"bond": "C-H", "radicals_formed": "CC(=O)Nc1csc([C]2CC2)n1 + hydrogen atom, [H]", "bond_dissociation_enthalpy_kj_per_mol": 409}
{"bond": "C-H", "radicals_formed": "CC(=O)Nc1csc(C2[CH]C2)n1 + hydrogen atom, [H]", "bond_dissociation_enthalpy_kj_per_mol": 456}

## C1CC2CNC2S1

{"bond": "C-H", "radicals_formed": "[CH]1CC2CNC2S1 + hydrogen atom, [H]", "bond_dissociation_enthalpy_kj_per_mol": 386}
{"bond": "C-H", "radicals_formed": "[CH]1CSC2NCC12 + hydrogen atom, [H]", "bond_dissociation_enthalpy_kj_per_mol": 415}
{"bond": "C-H", "radicals_formed": "C1C[C]2CNC2S1 + hydrogen atom, [H]", "bond_dissociation_enthalpy_kj_per_mol": 432}
{"bond": "C-H", "radicals_formed": "[CH]1NC2SCCC12 + hydrogen atom, [H]", "bond_dissociation_enthalpy_kj_per_mol": 391}
{"bond": "N-H", "radicals_formed": "C1CC2C[N]C2S1 + hydrogen atom, [H]", "bond_dissociation_enthalpy_kj_per_mol": 398}
{"bond": "C-H", "radicals_formed": "C1CC2CN[C]2S1 + hydrogen atom, [H]", "bond_dissociation_enthalpy_kj_per_mol": 404}